Bond dissociation enthalpy by substituent (calculated, isolated molecules, 298.15 K, ±0.03 eV)

{"substituent": "H", "molecule": "CC(=O)OC(=O)CC1CO1", "product": "CC(=O)O[C]=O + [CH2]C1CO1", "bond_dissociation_enthalpy_ev": 3.794}
{"substituent": "4-methoxyphenyl", "molecule": "COc1ccc(CC(=O)OC(=O)CC2CO2)cc1", "product": "COc1ccc(CC(=O)O[C]=O)cc1 + [CH2]C1CO1", "bond_dissociation_enthalpy_ev": 3.808}
{"substituent": "silyl", "molecule": "O=C(C[SiH3])OC(=O)CC1CO1", "product": "O=[C]OC(=O)C[SiH3] + [CH2]C1CO1", "bond_dissociation_enthalpy_ev": 3.809}
{"substituent": "methoxy", "molecule": "COCC(=O)OC(=O)CC1CO1", "product": "COCC(=O)O[C]=O + [CH2]C1CO1", "bond_dissociation_enthalpy_ev": 3.821}
{"substituent": "trifluoromethyl", "molecule": "O=C(CC1CO1)OC(=O)CC(F)(F)F", "product": "O=[C]OC(=O)CC(F)(F)F + [CH2]C1CO1", "bond_dissociation_enthalpy_ev": 3.822}
{"substituent": "2-hydroxyethyl", "molecule": "O=C(CCCO)OC(=O)CC1CO1", "product": "O=[C]OC(=O)CCCO + [CH2]C1CO1", "bond_dissociation_enthalpy_ev": 3.840}
{"substituent": "acetamido", "molecule": "CC(=O)NCC(=O)OC(=O)CC1CO1", "product": "CC(=O)NCC(=O)O[C]=O + [CH2]C1CO1", "bond_dissociation_enthalpy_ev": 3.894}